**Computed conformers of O=C(O)CCC(=O)/C=C(\O)c1ccc(F)cc1 (gas phase, atoms numbered as in the SMILES, hydrogens last, ±0.4 kJ/mol)**

| conformer | shape | ΔE (kJ/mol) |
| --- | --- | --- |
| 1 | O1-C2-O3-H18 0°; O1-C2-C4-C5 14°; C2-C4-C5-C6 67°; C4-C5-C6-O7 15°; C5-C6-C8-C9 -179°; hydrogen bond O10-H···O7 1.63 Å | 0.0 |
| 2 | O1-C2-O3-H18 1°; O1-C2-C4-C5 -17°; C2-C4-C5-C6 -67°; C4-C5-C6-O7 -9°; C5-C6-C8-C9 180°; hydrogen bond O10-H···O7 1.63 Å | 0.1 |
| 3 | O1-C2-O3-H18 -1°; O1-C2-C4-C5 12°; C2-C4-C5-C6 68°; C4-C5-C6-O7 15°; C5-C6-C8-C9 -178°; hydrogen bond O10-H···O7 1.62 Å | 0.2 |
| 4 | O1-C2-O3-H18 0°; O1-C2-C4-C5 -6°; C2-C4-C5-C6 176°; C4-C5-C6-O7 -4°; C5-C6-C8-C9 179°; hydrogen bond O10-H···O7 1.63 Å | 3.0 |